Distorted molecules: calculated positions (bohr), relaxed positions (bohr), forces (hartree/bohr, ±0.00018) and work on the way back, half of force times distance (hartree); atoms in the order of the SMILES, hydrogens last

**O=C/C=C\OC(F)(F)F**

Positions:
O1 -0.533 6.341 -1.093
C2 -0.612 4.197 -0.574
C3 1.414 2.390 -0.880
C4 1.246 0.019 -0.301
O5 -1.039 -1.109 0.594
C6 -0.946 -3.656 1.021
F7 -3.287 -4.204 1.678
F8 0.858 -4.289 2.759
F9 -0.359 -4.876 -1.219
H10 -2.628 3.389 -0.099
H11 3.253 3.183 -1.558
H12 2.853 -1.292 -0.479

Relaxed positions:
O1 -0.598 6.393 -1.107
C2 -0.776 4.163 -0.617
C3 1.376 2.424 -0.822
C4 1.242 -0.037 -0.300
O5 -0.994 -1.103 0.493
C6 -0.923 -3.623 0.942
F7 -3.188 -4.323 1.677
F8 0.741 -4.204 2.735
F9 -0.286 -4.920 -1.115
H10 -2.580 3.345 0.007
H11 3.161 3.195 -1.434
H12 2.828 -1.313 -0.457

Forces:
O1 0.0179 0.0735 -0.0130
C2 -0.0695 -0.0678 0.0066
C3 0.0313 0.0467 -0.0086
C4 -0.0074 -0.0698 0.0158
O5 0.0344 0.0118 -0.0047
C6 0.0109 0.0169 -0.0297
F7 0.0197 -0.0171 0.0082
F8 -0.0335 0.0014 -0.0222
F9 -0.0060 0.0071 0.0373
H10 0.0341 0.0030 0.0015
H11 -0.0192 -0.0121 0.0074
H12 -0.0128 0.0063 0.0012

Work:
O1 0.0014
C2 0.0067
C3 -0.0001
C4 0.0020
O5 0.0010
C6 0.0016
F7 0.0020
F8 0.0023
F9 0.0016
H10 0.0008
H11 0.0013
H12 0.0001

Sum of the work: 0.0207 hartree. Energy above the relaxed shape: 0.0210 hartree

**O=[N+]([O-])[C@H]1CCC=C1CCl**

Positions:
O1 -0.796 3.608 -3.022
N2 -1.498 3.151 -0.926
O3 -1.737 4.872 0.670
C4 -1.611 0.388 -0.040
C5 -1.580 -1.457 -2.138
C6 1.034 -2.214 -2.630
C7 2.294 -1.519 -0.274
C8 0.620 -0.223 1.225
C9 1.389 0.860 3.785
Cl10 -0.824 -0.305 6.108
H11 -3.370 0.458 1.158
H12 -2.910 -3.006 -1.692
H13 -2.846 -0.492 -3.921
H14 1.153 -4.208 -2.986
H15 1.819 -1.201 -4.098
H16 4.268 -2.165 0.359
H17 1.253 2.846 3.894
H18 3.429 0.427 4.407

Relaxed positions:
O1 -0.780 3.626 -3.058
N2 -1.487 3.202 -0.906
O3 -1.978 4.809 0.679
C4 -1.664 0.478 -0.034
C5 -1.740 -1.377 -2.232
C6 1.015 -2.216 -2.641
C7 2.238 -1.584 -0.162
C8 0.786 -0.123 1.298
C9 1.411 0.907 3.828
Cl10 -0.699 -0.358 6.168
H11 -3.302 0.451 1.203
H12 -2.871 -2.988 -1.631
H13 -2.604 -0.561 -3.904
H14 1.160 -4.217 -3.096
H15 1.911 -1.166 -4.173
H16 4.107 -2.219 0.367
H17 1.179 2.946 3.906
H18 3.313 0.390 4.391

Forces:
O1 0.0036 -0.0064 -0.0388
N2 0.0187 0.0327 0.0343
O3 -0.0105 -0.0293 -0.0015
C4 -0.0810 0.0254 0.0039
C5 -0.1094 0.0237 -0.0702
C6 0.0060 -0.0272 0.0065
C7 0.0109 0.0003 0.0524
C8 0.1128 -0.0017 0.0505
C9 0.0199 -0.0286 0.0007
Cl10 0.0062 0.0005 0.0001
H11 0.0183 -0.0071 -0.0112
H12 0.0151 0.0022 0.0050
H13 0.0443 -0.0262 0.0419
H14 0.0044 -0.0094 -0.0065
H15 0.0181 0.0182 -0.0384
H16 -0.0348 0.0139 -0.0123
H17 -0.0074 0.0229 -0.0038
H18 -0.0353 -0.0039 -0.0124

Work:
O1 0.0007
N2 0.0013
O3 0.0022
C4 0.0033
C5 0.0130
C6 -0.0001
C7 0.0026
C8 0.0111
C9 -0.0004
Cl10 0.0004
H11 0.0004
H12 0.0005
H13 0.0066
H14 0.0004
H15 0.0026
H16 0.0024
H17 0.0014
H18 0.0022

Sum of the work: 0.0505 hartree. Energy above the relaxed shape: 0.0514 hartree

**[SiH3][C@H]1CC[C@H]([C@@H]2CO2)C1**

Positions:
Si1 -0.775 -6.000 -0.663
C2 0.469 -2.768 0.014
C3 1.584 -1.407 -2.296
C4 1.597 1.356 -1.474
C5 -0.832 1.647 -0.046
C6 -1.114 3.782 1.722
C7 0.667 5.889 1.813
O8 0.852 3.845 3.578
C9 -1.568 -0.921 1.015
H10 -1.863 -7.157 1.634
H11 -2.791 -5.794 -2.590
H12 1.233 -7.677 -1.643
H13 1.965 -2.917 1.433
H14 0.345 -1.635 -3.937
H15 3.445 -2.113 -2.816
H16 3.099 1.648 -0.089
H17 1.880 2.671 -3.035
H18 -2.388 2.091 -1.643
H19 -2.976 4.100 2.527
H20 2.186 5.972 0.444
H21 0.090 7.675 2.624
H22 -1.497 -0.811 3.071
H23 -3.473 -1.520 0.504

Relaxed positions:
Si1 -0.775 -6.000 -0.663
C2 0.469 -2.768 0.014
C3 1.584 -1.407 -2.296
C4 1.597 1.356 -1.474
C5 -0.973 1.688 -0.192
C6 -1.114 3.782 1.722
C7 0.667 5.889 1.813
O8 0.852 3.845 3.578
C9 -1.568 -0.921 1.015
H10 -1.863 -7.157 1.634
H11 -2.791 -5.794 -2.590
H12 1.233 -7.677 -1.643
H13 1.965 -2.917 1.433
H14 0.345 -1.635 -3.937
H15 3.445 -2.113 -2.816
H16 3.099 1.648 -0.089
H17 1.880 2.671 -3.035
H18 -2.388 2.091 -1.643
H19 -2.976 4.100 2.527
H20 2.186 5.972 0.444
H21 0.090 7.675 2.624
H22 -1.497 -0.811 3.071
H23 -3.473 -1.520 0.504

Forces:
Si1 0.0002 -0.0001 0.0002
C2 0.0001 -0.0027 0.0004
C3 -0.0014 0.0000 -0.0005
C4 0.0185 -0.0035 0.0069
C5 -0.0697 0.0189 -0.0683
C6 0.0077 0.0021 0.0133
C7 0.0017 -0.0021 -0.0007
O8 0.0026 0.0069 0.0074
C9 0.0089 -0.0090 0.0146
H10 0.0000 0.0000 0.0000
H11 -0.0001 0.0000 -0.0001
H12 0.0000 -0.0001 -0.0001
H13 -0.0001 0.0000 -0.0001
H14 0.0001 0.0002 0.0002
H15 0.0001 0.0000 0.0000
H16 0.0068 -0.0012 -0.0029
H17 -0.0034 0.0005 0.0022
H18 0.0290 -0.0079 0.0300
H19 0.0002 -0.0018 -0.0023
H20 -0.0001 0.0003 0.0001
H21 -0.0007 0.0001 -0.0001
H22 -0.0010 -0.0048 0.0016
H23 0.0005 0.0041 -0.0020

Work:
Si1 0.0000
C2 0.0000
C3 0.0000
C4 0.0000
C5 0.0103
C6 0.0000
C7 0.0000
O8 0.0000
C9 0.0000
H10 0.0000
H11 0.0000
H12 0.0000
H13 0.0000
H14 0.0000
H15 0.0000
H16 0.0000
H17 0.0000
H18 0.0000
H19 0.0000
H20 0.0000
H21 0.0000
H22 0.0000
H23 0.0000

Sum of the work: 0.0103 hartree. Energy above the relaxed shape: 0.0110 hartree

**Nc1ccc([C@H](O)C(=O)CCC(=O)O)cc1**

Positions:
N1 -2.798 -8.632 0.354
C2 -2.442 -6.064 0.844
C3 -4.150 -4.274 -0.081
C4 -3.745 -1.717 0.317
C5 -1.629 -0.877 1.644
C6 -1.164 1.916 1.978
O7 -3.341 3.184 2.794
C8 -0.249 3.072 -0.494
O9 -1.346 4.882 -1.376
C10 1.998 1.884 -1.785
C11 3.501 3.825 -3.262
C12 4.673 5.730 -1.510
O13 4.494 5.706 0.758
O14 5.984 7.506 -2.770
C15 0.061 -2.662 2.570
C16 -0.328 -5.228 2.177
H17 -4.612 -9.129 0.068
H18 -1.958 -9.790 1.607
H19 -5.802 -4.899 -1.113
H20 -5.097 -0.352 -0.378
H21 0.388 2.178 3.329
H22 -3.537 4.603 1.659
H23 3.171 0.935 -0.386
H24 1.269 0.424 -3.047
H25 2.301 4.840 -4.588
H26 5.009 2.944 -4.353
H27 6.650 8.646 -1.512
H28 2.024 -1.925 3.851
H29 1.005 -6.591 2.919

Relaxed positions:
N1 -2.798 -8.632 0.354
C2 -2.442 -6.064 0.844
C3 -4.150 -4.274 -0.081
C4 -3.745 -1.717 0.317
C5 -1.629 -0.877 1.644
C6 -1.164 1.916 1.978
O7 -3.341 3.184 2.794
C8 -0.249 3.072 -0.494
O9 -1.346 4.882 -1.376
C10 1.998 1.884 -1.785
C11 3.501 3.825 -3.262
C12 4.673 5.730 -1.510
O13 4.494 5.706 0.758
O14 5.984 7.506 -2.770
C15 0.061 -2.662 2.570
C16 -0.328 -5.228 2.177
H17 -4.612 -9.129 0.068
H18 -1.958 -9.790 1.607
H19 -5.802 -4.899 -1.113
H20 -5.097 -0.352 -0.378
H21 0.388 2.178 3.329
H22 -3.537 4.603 1.659
H23 3.171 0.935 -0.386
H24 1.269 0.424 -3.047
H25 2.301 4.840 -4.588
H26 5.009 2.944 -4.353
H27 6.650 8.646 -1.512
H28 1.696 -2.048 3.638
H29 1.005 -6.591 2.919

Forces:
N1 0.0004 -0.0002 0.0003
C2 -0.0012 0.0007 -0.0004
C3 -0.0003 0.0003 -0.0002
C4 0.0005 -0.0019 0.0002
C5 0.0041 0.0031 0.0029
C6 -0.0004 0.0007 -0.0001
O7 -0.0001 -0.0005 0.0001
C8 -0.0002 0.0005 -0.0001
O9 0.0002 -0.0003 0.0001
C10 0.0002 0.0003 0.0000
C11 0.0003 0.0000 0.0004
C12 -0.0002 -0.0003 -0.0007
O13 0.0000 0.0001 0.0007
O14 0.0000 -0.0001 -0.0003
C15 0.0566 0.0207 0.0372
C16 0.0046 0.0002 0.0026
H17 0.0002 0.0002 0.0000
H18 -0.0001 0.0001 -0.0002
H19 0.0001 0.0000 0.0001
H20 0.0001 0.0003 0.0001
H21 -0.0002 -0.0006 -0.0002
H22 0.0000 0.0004 -0.0002
H23 -0.0001 -0.0001 0.0001
H24 0.0000 -0.0002 -0.0001
H25 -0.0001 0.0001 -0.0002
H26 -0.0001 -0.0001 -0.0001
H27 0.0001 0.0002 0.0002
H28 -0.0642 -0.0238 -0.0420
H29 -0.0003 0.0000 -0.0001

Work:
N1 0.0000
C2 0.0000
C3 0.0000
C4 0.0000
C5 0.0000
C6 0.0000
O7 0.0000
C8 0.0000
O9 0.0000
C10 0.0000
C11 0.0000
C12 0.0000
O13 0.0000
O14 0.0000
C15 0.0000
C16 0.0000
H17 0.0000
H18 0.0000
H19 0.0000
H20 0.0000
H21 0.0000
H22 0.0000
H23 0.0000
H24 0.0000
H25 0.0000
H26 0.0000
H27 0.0000
H28 0.0165
H29 0.0000

Sum of the work: 0.0165 hartree. Energy above the relaxed shape: 0.0202 hartree

**CP(C)(=O)/C=C/Br**

Positions:
C1 3.324 1.064 0.076
P2 0.563 -0.607 -0.899
C3 -1.103 1.779 -2.901
O4 0.847 -2.925 -2.052
C5 -1.423 -0.558 1.866
C6 -2.244 -2.718 2.588
Br7 -4.453 -3.174 5.590
H8 4.408 -0.110 1.377
H9 3.044 2.864 1.141
H10 4.624 1.397 -1.577
H11 -1.423 3.632 -1.888
H12 -2.930 0.919 -3.480
H13 0.088 2.063 -4.512
H14 -1.806 1.105 3.048
H15 -1.827 -4.527 1.848

Relaxed positions:
C1 3.383 1.070 0.100
P2 0.521 -0.484 -0.875
C3 -1.046 1.756 -2.900
O4 0.897 -3.003 -2.006
C5 -1.393 -0.568 1.929
C6 -2.252 -2.807 2.674
Br7 -4.275 -3.252 5.558
H8 4.389 -0.166 1.399
H9 2.985 2.863 1.032
H10 4.559 1.405 -1.554
H11 -1.381 3.540 -1.929
H12 -2.842 0.953 -3.498
H13 0.125 2.087 -4.559
H14 -1.826 1.141 2.968
H15 -1.841 -4.534 1.663

Forces:
C1 0.0318 0.0113 0.0009
P2 -0.0427 0.1663 0.0478
C3 -0.0078 -0.0066 0.0267
O4 0.0209 -0.1312 -0.0586
C5 0.0199 0.0416 -0.0004
C6 -0.0376 -0.0440 0.0487
Br7 0.0151 0.0053 -0.0197
H8 -0.0005 -0.0049 -0.0001
H9 -0.0060 -0.0125 -0.0143
H10 -0.0163 -0.0009 0.0145
H11 0.0035 -0.0224 -0.0106
H12 0.0121 0.0083 0.0028
H13 0.0041 0.0043 -0.0125
H14 0.0016 -0.0031 -0.0133
H15 0.0019 -0.0115 -0.0118

Work:
C1 0.0010
P2 0.0117
C3 -0.0001
O4 0.0043
C5 0.0001
C6 0.0042
Br7 0.0015
H8 0.0001
H9 0.0010
H10 0.0007
H11 0.0013
H12 0.0006
H13 0.0004
H14 0.0005
H15 0.0011

Sum of the work: 0.0283 hartree. Energy above the relaxed shape: 0.0277 hartree

**COC(=O)/C=C/C=N\F**

Positions:
C1 5.808 -1.484 -0.546
O2 3.522 -1.243 0.756
C3 1.546 -0.257 -0.565
O4 1.816 0.317 -2.693
C5 -0.757 -0.092 1.024
C6 -2.887 0.816 -0.044
C7 -5.177 1.005 1.464
N8 -7.283 1.949 0.712
F9 -7.202 2.604 -1.771
H10 5.564 -2.771 -2.153
H11 6.510 0.329 -1.143
H12 7.170 -2.331 0.801
H13 -0.694 -0.788 2.884
H14 -2.884 1.505 -1.896
H15 -5.142 0.339 3.338

Relaxed positions:
C1 5.831 -1.498 -0.539
O2 3.487 -1.275 0.799
C3 1.600 -0.280 -0.568
O4 1.803 0.376 -2.739
C5 -0.738 -0.106 0.960
C6 -2.855 0.843 -0.050
C7 -5.154 1.012 1.433
N8 -7.313 1.861 0.745
F9 -7.190 2.665 -1.785
H10 5.600 -2.721 -2.171
H11 6.466 0.352 -1.164
H12 7.152 -2.307 0.801
H13 -0.654 -0.772 2.890
H14 -2.867 1.487 -1.984
H15 -5.162 0.369 3.376

Forces:
C1 0.0179 -0.0195 -0.0009
O2 -0.0257 0.0022 0.0241
C3 0.0238 -0.0196 0.0429
O4 -0.0102 0.0186 -0.0484
C5 -0.0075 0.0084 -0.0348
C6 0.0067 -0.0102 0.0351
C7 0.0030 0.0101 -0.0331
N8 -0.0061 -0.0124 0.0307
F9 0.0054 0.0075 -0.0205
H10 0.0032 0.0067 0.0017
H11 0.0013 0.0058 -0.0058
H12 -0.0104 0.0055 -0.0079
H13 0.0021 -0.0065 0.0201
H14 0.0007 0.0066 -0.0244
H15 -0.0042 -0.0033 0.0213

Work:
C1 0.0003
O2 0.0009
C3 0.0008
O4 0.0017
C5 0.0010
C6 -0.0001
C7 0.0006
N8 0.0011
F9 0.0004
H10 0.0002
H11 0.0001
H12 0.0002
H13 0.0001
H14 0.0010
H15 0.0004

Sum of the work: 0.0087 hartree. Energy above the relaxed shape: 0.0087 hartree